**Bonds broken and formed, computed (isolated molecules, 298.15 K, bond dissociation enthalpies in kcal/mol, from a machine-learned potential, ±0.6 kcal/mol)**

C#CC1(NC(=O)C23CCCCC2NCO3)Cc2ncc(C)nc21 + chloromethane (CCl) → methane (C) + C#CC1(NC(=O)C23CCCCC2(Cl)NCO3)Cc2ncc(C)nc21
Broken: H-C in C#CC1(NC(=O)C23CCCCC2NCO3)Cc2ncc(C)nc21 95.6, C-Cl in chloromethane (CCl) 83.6
Formed: H-C in methane (C) 104.7, C-Cl in C#CC1(NC(=O)C23CCCCC2(Cl)NCO3)Cc2ncc(C)nc21 81.4
ΔH = 179.2 - 186.1 = -6.9 kcal/mol

CC(=O)OC(N)C(=O)OCC(C)(C)C + hydrogen ([H][H]) → CC(C)(C)COC=O + CC(=O)OCN
Broken: C-C in CC(=O)OC(N)C(=O)OCC(C)(C)C 87.8, H-H in hydrogen ([H][H]) 104.1
Formed: C-H in CC(C)(C)COC=O 98.8, C-H in CC(=O)OCN 96.4
ΔH = 191.9 - 195.2 = -3.3 kcal/mol

O=C(O)c1cccc(C(=O)NCCl)c1 + chloromethane (CCl) → CC(=O)NCCl + O=C(O)c1cccc(Cl)c1
Broken: C-C in O=C(O)c1cccc(C(=O)NCCl)c1 102.4, C-Cl in chloromethane (CCl) 83.6
Formed: C-C in CC(=O)NCCl 88.5, C-Cl in O=C(O)c1cccc(Cl)c1 96.6
ΔH = 186.0 - 185.1 = 0.9 kcal/mol